Computed enthalpies of homolysis (isolated molecules, 298.15 K, some bonds left out, machine-learned potential, ±0.5 kcal/mol)

CSC1CN(F)CCO1:

| bond | radicals formed | enthalpy of homolysis (kcal/mol) |
| --- | --- | --- |
| F-N | CSC1C[N]CCO1 + fluorine atom, [F] | 70.8 |
| C-S | C[S] + FN1C[CH]OCC1 | 71.2 |
| C-S | methyl radical, [CH3] + FN1CCOC([S])C1 | 74.4 |
| C-H | CS[C]1CN(F)CCO1 + hydrogen atom, [H] | 93.2 |
| C-H | [CH2]SC1CN(F)CCO1 + hydrogen atom, [H] | 94.6 |
| C-H | CSC1CN(F)C[CH]O1 + hydrogen atom, [H] | 97.9 |

CSC1CN(N)CCO1:

| bond | radicals formed | enthalpy of homolysis (kcal/mol) |
| --- | --- | --- |
| N-N | CSC1C[N]CCO1 + amino radical, [NH2] | 63.8 |
| C-S | C[S] + NN1C[CH]OCC1 | 71.3 |
| C-S | methyl radical, [CH3] + NN1CCOC([S])C1 | 74.1 |
| N-H | CSC1CN([NH])CCO1 + hydrogen atom, [H] | 82.1 |
| C-H | CSC1[CH]N(N)CCO1 + hydrogen atom, [H] | 91.9 |
| C-H | CS[C]1CN(N)CCO1 + hydrogen atom, [H] | 92.4 |
| C-H | CSC1CN(N)[CH]CO1 + hydrogen atom, [H] | 93.7 |
| C-H | [CH2]SC1CN(N)CCO1 + hydrogen atom, [H] | 94.2 |
| C-H | CSC1CN(N)C[CH]O1 + hydrogen atom, [H] | 97.7 |